## Reaction enthalpies from bond strengths (calculated, gas phase, 298.15 K, bond dissociation enthalpies in kcal/mol, ±0.5 kcal/mol)

CCC1COOO1 + ClCl → CC(Cl)C1COOO1 + Cl: ΔH -30.2 kcal/mol
  broken: C-H in CCC1COOO1 99.4, Cl-Cl in ClCl 57.8
  formed: C-Cl in CC(Cl)C1COOO1 84.4, H-Cl in Cl 103.0

CCC=CC(=O)CN + CCl → C + CCC=CC(=O)C(N)Cl: ΔH -9.0 kcal/mol
  broken: H-C in CCC=CC(=O)CN 75.2, C-Cl in CCl 83.6
  formed: H-C in C 104.7, C-Cl in CCC=CC(=O)C(N)Cl 63.1